Calculated geometry (isolated molecules, Å, at the energy minimum):

OCCC/N=C\C1CC1, C7H13NO:

22
C7H13NO
H -0.29 -0.01 3.30
H 0.55 -0.97 1.19
C 1.85 -0.19 -2.70
H 2.08 -2.38 -2.44
C -0.18 -0.12 -1.16
H 2.91 -0.01 -2.66
C -1.68 1.39 2.45
H 1.83 -0.76 -0.56
H -0.78 0.04 -2.06
H -2.32 1.12 0.67
H 0.78 0.78 1.25
N -0.73 0.18 -0.05
H -1.61 -0.74 2.38
H -2.15 1.50 3.42
C 0.03 -0.01 1.19
H 1.29 0.48 -3.33
H 0.46 -1.87 -3.11
H -0.98 2.24 2.33
C 1.36 -1.59 -2.56
C -0.90 0.09 2.39
O -2.71 1.46 1.49
C 1.18 -0.63 -1.41

Rotational constants (GHz): 4.711, 0.645, 0.607

OCC/N=C/C1CCC1, C7H13NO:

22
C7H13NO
H -2.14 1.97 0.50
C -1.87 -0.22 1.54
C 2.82 0.31 -1.30
H -3.48 0.03 0.14
H -2.03 -1.30 1.65
H 3.55 1.03 -0.93
H 0.92 1.12 -2.25
H 3.13 -0.06 -2.27
C 2.42 -0.85 -0.36
C 1.34 0.75 -1.32
H -3.94 0.30 1.82
N -0.83 0.09 0.57
C 0.96 -0.67 -0.87
C -3.15 0.46 1.09
H 0.80 -1.32 -1.73
C -0.14 -0.87 0.11
H -1.57 0.19 2.50
H 2.49 -0.55 0.69
H 1.11 1.46 -0.52
H -0.31 -1.90 0.45
O -2.97 1.85 0.98
H 2.89 -1.81 -0.50

Rotational constants (GHz): 4.181, 0.689, 0.627

OC/N=C/B(O)O, C2H6BNO3:

13
C2H6BNO3
H 1.71 1.51 0.21
N -0.05 0.19 0.78
H -0.49 -0.89 2.47
H -1.53 -2.14 0.93
O 1.92 1.48 -0.73
H 1.80 0.90 -3.09
O 1.10 0.41 -2.67
H -1.62 0.41 2.08
B 1.04 0.64 -1.34
C -1.04 -0.41 1.66
C -0.06 -0.07 -0.47
H -0.81 -0.74 -0.89
O -1.96 -1.29 1.07

Rotational constants (GHz): 6.630, 1.261, 1.070

OC/N=C\B(O)O, C2H6BNO3:

13
C2H6BNO3
H 0.38 0.71 -2.20
N -0.66 1.25 -0.59
O 0.66 -1.52 0.46
H -0.01 0.96 1.41
O 2.31 -0.86 -1.09
C 0.21 0.49 -1.15
H -1.51 1.87 1.19
H 2.78 -1.60 -0.69
C -0.93 1.03 0.83
O -1.63 -0.18 1.05
B 1.08 -0.69 -0.53
H -0.24 -1.31 0.75
H -2.45 -0.15 0.55

Rotational constants (GHz): 4.820, 1.896, 1.458